## Calculated bonds broken and formed (gas phase, 298.15 K, bond dissociation enthalpies in kJ/mol, ±2 kJ/mol)

COC(O)C(O)CO + BrBr (bromine) -> COC(O)C(O)C(O)Br + Br (hydrogen bromide)
Broken: C-H in COC(O)C(O)CO 407.8, Br-Br in BrBr (bromine) 192.5
Formed: C-Br in COC(O)C(O)C(O)Br 298.1, H-Br in Br (hydrogen bromide) 364.7
ΔH = 600.3 - 662.8 = -62.5 kJ/mol